## Bonds broken and formed, calculated (isolated molecules, 298.15 K, bond dissociation enthalpies in kJ/mol, ±2 kJ/mol)

OCCC=C=CC1CCC1 + CCl -> COCCC=C=CC1CCC1 + Cl
Broken: O-H in OCCC=C=CC1CCC1 444.2, C-Cl in CCl 349.7
Formed: O-C in COCCC=C=CC1CCC1 350.3, H-Cl in Cl 431.1
ΔH = 793.9 - 781.4 = 12.5 kJ/mol

CC(=O)ON1CCC(S)CC1 + Br -> CC(=O)ON1CCC(Br)CC1 + S
Broken: C-S in CC(=O)ON1CCC(S)CC1 310.3, Br-H in Br 364.7
Formed: C-Br in CC(=O)ON1CCC(Br)CC1 297.1, S-H in S 380.5
ΔH = 675.0 - 677.6 = -2.6 kJ/mol